Reaction energies, calculated (gas phase, 298.15 K, ±3 kJ/mol):

reaction                                           type                                heat of reaction (kJ/mol)  ΔG (kJ/mol)  log10 K
CP(C)n1nnc(F)n1 + ClCl → CP(CCl)n1nnc(F)n1 + Cl    chlorination of a saturated carbon  -101                       -99          17.3
NN1CC(C=O)CC1=O + ClCl → NN1CC(Cl)(C=O)CC1=O + Cl  chlorination of a saturated carbon  -119                       -116         20.3
NN1CC(C=O)CC1=O + O → NN1CC(C(O)O)CC1=O            hydration of the carbonyl group     -35                        13           -2.2
NN1CC(C=O)CC1=O + C → C=O + CC1CC(=O)N(N)C1        exchange of groups with methane     38                         33           -5.8
NN1CC(C=O)CC1=O + CN → CN=CC1CC(=O)N(N)C1 + O      imine formation with methylamine    -23                        -18          3.2